**Conformers (calculated, isolated molecules, atoms numbered as in the SMILES, hydrogens last, from a machine-learned potential, ±0.4 kJ/mol)**

NC(=O)[C@H]1[C@H](NO)CCC[C@H]1C(N)=O

| conformer | shape | ΔE (kJ/mol) |
| --- | --- | --- |
| 1 | H15-N1-C2-O3 -1°; N1-C2-C4-C5 14°; C4-C5-N6-O7 -66°; C5-N6-O7-H20 124°; C10-C11-C12-N13 -141°; C2 on C4 equatorial; N6 on C5 equatorial; C12 on C11 axial; hydrogen bond N13-H···O3 2.14 Å | 0.00 |
| 2 | H15-N1-C2-O3 -166°; N1-C2-C4-C5 -79°; C4-C5-N6-O7 -62°; C5-N6-O7-H20 101°; C10-C11-C12-N13 -79°; C2 on C4 equatorial; N6 on C5 equatorial; C12 on C11 axial; hydrogen bond N1-H···O14 2.01 Å; hydrogen bond O7-H···O3 2.23 Å | 6.66 |
| 3 | H15-N1-C2-O3 -9°; N1-C2-C4-C5 148°; C4-C5-N6-O7 167°; C5-N6-O7-H20 125°; C10-C11-C12-N13 -7°; C2 on C4 axial; N6 on C5 axial; C12 on C11 equatorial; hydrogen bond N1-H···O14 2.14 Å | 10.92 |
| 4 | H15-N1-C2-O3 12°; N1-C2-C4-C5 -35°; C4-C5-N6-O7 -53°; C5-N6-O7-H20 -125°; C10-C11-C12-N13 -81°; C2 on C4 equatorial; N6 on C5 equatorial; C12 on C11 axial; hydrogen bond N1-H···O14 2.12 Å | 11.47 |
| 5 | H15-N1-C2-O3 -178°; N1-C2-C4-C5 31°; C4-C5-N6-O7 -72°; C5-N6-O7-H20 129°; C10-C11-C12-N13 -154°; hydrogen bond N13-H···O3 2.01 Å | 13.91 |

C=C(C)C(C)(C)CC

| conformer | shape | ΔE (kJ/mol) |
| --- | --- | --- |
| 1 | C1-C2-C4-C5 -2°; C2-C4-C7-C8 57° | 0.00 |
| 2 | C1-C2-C4-C5 -143°; C2-C4-C7-C8 -67° | 5.30 |
| 3 | C1-C2-C4-C5 -12°; C2-C4-C7-C8 -180° | 5.61 |
| 4 | C1-C2-C4-C5 -111°; C2-C4-C7-C8 177° | 8.03 |
| 5 | C1-C2-C4-C5 163°; C2-C4-C7-C8 -57° | 8.77 |

Oc1nc(Br)co1

| conformer | shape | ΔE (kJ/mol) |
| --- | --- | --- |
| 1 | H8-O1-C2-N3 0° | 0.00 |
| 2 | H8-O1-C2-N3 179° | 9.62 |

9
Oc1nc(Br)co1 conformer 1, 0.00 kJ/mol
O 1.894 -0.510 -1.164
C 0.793 -0.206 -0.495
N -0.065 0.724 -0.750
C -0.988 0.563 0.275
Br -2.482 1.653 0.422
C -0.627 -0.452 1.081
O 0.555 -0.965 0.574
H 1.949 0.103 -1.904
H -1.028 -0.910 1.962

9
Oc1nc(Br)co1 conformer 2, 9.62 kJ/mol
O -0.018 -1.308 -1.882
C -0.030 -0.471 -0.855
N -0.257 0.793 -0.907
C -0.150 1.170 0.424
Br -0.387 2.931 0.960
C 0.135 0.111 1.204
O 0.218 -0.987 0.363
H 0.190 -2.190 -1.558
H 0.300 -0.049 2.250

O=C(Nc1nnn[nH]1)n1ncnn1

| conformer | shape | ΔE (kJ/mol) |
| --- | --- | --- |
| 1 | O1-C2-N3-C4 0°; C2-N3-C4-N5 -180°; O1-C2-N9-N10 0°; hydrogen bond N8-H···O1 2.19 Å | 0.00 |
| 2 | O1-C2-N3-C4 -1°; C2-N3-C4-N5 -179°; O1-C2-N9-N10 180°; hydrogen bond N8-H···O1 2.20 Å | 0.10 |

16
O=C(Nc1nnn[nH]1)n1ncnn1 conformer 1, 0.00 kJ/mol
O -1.381 0.905 0.357
C -0.540 0.210 -0.141
N 0.651 -0.137 0.404
C 1.038 0.299 1.654
N 2.179 -0.002 2.218
N 2.146 0.630 3.426
N 1.049 1.279 3.587
N 0.322 1.082 2.465
N -0.709 -0.364 -1.442
N -1.788 -0.171 -2.190
C -1.483 -0.879 -3.258
N -0.266 -1.482 -3.168
N 0.213 -1.147 -2.013
H 1.287 -0.733 -0.106
H -0.590 1.481 2.315
H -2.130 -0.971 -4.110

16
O=C(Nc1nnn[nH]1)n1ncnn1 conformer 2, 0.10 kJ/mol
O 0.222 -1.192 1.362
C 0.177 -0.650 0.292
N -0.187 0.632 0.049
C -0.577 1.488 1.057
N -0.945 2.729 0.866
N -1.243 3.197 2.112
N -1.066 2.294 3.008
N -0.639 1.190 2.357
N 0.520 -1.332 -0.918
N 0.477 -0.756 -2.121
C 0.866 -1.747 -2.892
N 1.136 -2.882 -2.190
N 0.913 -2.605 -0.943
H -0.194 0.981 -0.898
H -0.418 0.322 2.818
H 0.959 -1.670 -3.959

CC(=O)O/C=C\C(=O)OCN

| conformer | shape | ΔE (kJ/mol) |
| --- | --- | --- |
| 1 | C1-C2-O4-C5 180°; C2-O4-C5-C6 180°; C5-C6-C7-O8 -1°; C6-C7-O9-C10 180°; C7-O9-C10-N11 178° | 0.00 |
| 2 | C1-C2-O4-C5 -178°; C2-O4-C5-C6 -178°; C5-C6-C7-O8 -178°; C6-C7-O9-C10 180°; C7-O9-C10-N11 -179° | 3.07 |

O=C(O)Cc1ncccc1C(=O)O

| conformer | shape | ΔE (kJ/mol) |
| --- | --- | --- |
| 1 | O1-C2-O3-H14 -1°; O1-C2-C4-C5 5°; C2-C4-C5-N6 -115°; C9-C10-C11-O12 -168°; C10-C11-O13-H20 -180° | 0.00 |
| 2 | O1-C2-O3-H14 -1°; O1-C2-C4-C5 0°; C2-C4-C5-N6 116°; C9-C10-C11-O12 -16°; C10-C11-O13-H20 179° | 5.15 |
| 3 | O1-C2-O3-H14 -1°; O1-C2-C4-C5 171°; C2-C4-C5-N6 112°; C9-C10-C11-O12 -179°; C10-C11-O13-H20 180° | 5.59 |
| 4 | O1-C2-O3-H14 0°; O1-C2-C4-C5 -167°; C2-C4-C5-N6 -115°; C9-C10-C11-O12 8°; C10-C11-O13-H20 -179° | 9.07 |
| 5 | O1-C2-O3-H14 178°; O1-C2-C4-C5 -171°; C2-C4-C5-N6 -10°; C9-C10-C11-O12 -168°; C10-C11-O13-H20 -179°; hydrogen bond O3-H···N6 1.71 Å | 9.36 |